Bonds broken and formed (computed, gas phase, 298.15 K, bond dissociation enthalpies in kcal/mol, ±0.5 kcal/mol):

CC(C)CC(O)[Si](C)(C)C + chloromethane, CCl → methane, C + CC(CCl)CC(O)[Si](C)(C)C; broken H-C in CC(C)CC(O)[Si](C)(C)C 101.7, C-Cl in chloromethane, CCl 83.6; formed H-C in methane, C 104.7, C-Cl in CC(CCl)CC(O)[Si](C)(C)C 85.4; ΔH 185.3 - 190.1 = -4.8 kcal/mol